Electron affinities of radicals (calculated, isolated molecules, 298.15 K, machine-learned potential, ±2 kJ/mol)

radical: anion | electron affinity (kJ/mol)
[NH]CC1CSCS1: [NH-]CC1CSCS1 | 118.2
CC(=O)COC(=O)[C](O)NC(C)=O: CC(=O)COC(=O)[C-](O)NC(C)=O | 154.3
CN(C)[C](O)C(=O)OCS(C)(=O)=O: CN(C)[C-](O)C(=O)OCS(C)(=O)=O | 154.8
[CH2]C(=O)NC(O)C(=O)OCC(C)=O: [CH2-]C(=O)NC(O)C(=O)OCC(C)=O | 231.5
CC(=O)[CH]OC(=O)C(O)NC(C)=O: CC(=O)[CH-]OC(=O)C(O)NC(C)=O | 232.6
CN(C)C(O)C(=O)O[CH]S(C)(=O)=O: CN(C)C(O)C(=O)O[CH-]S(C)(=O)=O | 240.1
[CH2]S(=O)(=O)COC(=O)C(O)N(C)C: [CH2-]S(=O)(=O)COC(=O)C(O)N(C)C | 259.3
[CH2]C(=O)COC(=O)C(O)NC(C)=O: [CH2-]C(=O)COC(=O)C(O)NC(C)=O | 286.1
CN(C)C([O])C(=O)OCS(C)(=O)=O: CN(C)C([O-])C(=O)OCS(C)(=O)=O | 305.3
CC(=O)COC(=O)C([O])NC(C)=O: CC(=O)COC(=O)C([O-])NC(C)=O | 315.6
CC(=O)COC(=O)C(O)[N]C(C)=O: CC(=O)COC(=O)C(O)[N-]C(C)=O | 341.5
[O]C(=O)c1cc(C2CC2)no1: O=C([O-])c1cc(C2CC2)no1 | 390.0